Reaction energies (computed, isolated molecules, 298.15 K, machine-learned potential, ±0.6 kcal/mol)

reaction: type; reaction enthalpy (kcal/mol)
CSCOC(=O)CBr + hydrogen chloride, Cl → CSCOC(=O)CCl + hydrogen bromide, Br: exchange of bromine for chlorine; 2.4
CSCOC(=O)CBr + ammonia, N → CSCOC(=O)CN + hydrogen bromide, Br: exchange of bromine for amino; 0.5
CSCOC(=O)CBr + chlorine, ClCl → O=C(CBr)OCSCCl + hydrogen chloride, Cl: chlorination of a saturated carbon; -27.0
CSCOC(=O)CBr + hydrogen peroxide, OO → CS(=O)COC(=O)CBr + water, O: oxidation of the sulfur atom with hydrogen peroxide; -49.0
CSCOC(=O)CBr + methane, C → bromoethane, CCBr + CSCOC=O: exchange of groups with methane; 5.2
CSCOC(=O)CBr + chlorine, ClCl → CSCOC(=O)C(Cl)Br + hydrogen chloride, Cl: chlorination of a saturated carbon; -22.7
CSCOC(=O)CBr + methane, C → bromomethane, CBr + CSCOC(C)=O: exchange of groups with methane; -1.1
CSCOC(=O)CBr + water, O → CSCO + O=C(O)CBr: hydrolysis of the C(=O)-O bond; 2.7